**Bond dissociation enthalpy by substituent (computed, isolated molecules, 298.15 K, ±0.5 kcal/mol)**

substituent: molecule, product, bond dissociation enthalpy (kcal/mol)
- trimethylsilyl: C=CCC(=N)[Si](C)(C)C, C=CCC(=[N])[Si](C)(C)C + [H], 83.3
- H: C=CCC=N, C=CCC=[N] + [H], 89.8
- benzyl: C=CCC(=N)Cc1ccccc1, C=CCC(=[N])Cc1ccccc1 + [H], 90.2
- 4-methylphenyl: C=CCC(=N)c1ccc(C)cc1, C=CCC(=[N])c1ccc(C)cc1 + [H], 92.1
- amino: C=CCC(=N)N, C=CCC(=[N])N + [H], 95.8
- methoxy: C=CCC(=N)OC, C=CCC(=[N])OC + [H], 99.1

- acetoxy: C=CCOCOCOC(C)=O, C=CCO[CH]OCOC(C)=O + [H], 97.0
- H: C=CCOCOC, C=CCO[CH]OC + [H], 97.4
- difluoromethyl: C=CCOCOCC(F)F, C=CCO[CH]OCC(F)F + [H], 97.9
- 2-thienyl: C=CCOCOCc1cccs1, C=CCO[CH]OCc1cccs1 + [H], 98.0
- ethynyl: C#CCOCOCC=C, C#CCO[CH]OCC=C + [H], 98.2
- mercapto: C=CCOCOCS, C=CCO[CH]OCS + [H], 98.2
- 2-furyl: C=CCOCOCc1ccco1, C=CCO[CH]OCc1ccco1 + [H], 98.8
- methylsulfonyl: C=CCOCOCS(C)(=O)=O, C=CCO[CH]OCS(C)(=O)=O + [H], 99.0

- H: NCC(=O)NCc1ccccc1, NC[C]=O + [NH]Cc1ccccc1, 98.2
- tert-butyl: CC(C)(C)C(N)C(=O)NCc1ccccc1, CC(C)(C)C(N)[C]=O + [NH]Cc1ccccc1, 98.3
- vinyl: C=CC(N)C(=O)NCc1ccccc1, C=CC(N)[C]=O + [NH]Cc1ccccc1, 98.9
- aminomethyl: NCC(N)C(=O)NCc1ccccc1, NCC(N)[C]=O + [NH]Cc1ccccc1, 99.3
- methoxy: COC(N)C(=O)NCc1ccccc1, COC(N)[C]=O + [NH]Cc1ccccc1, 99.8
- phenyl: NC(C(=O)NCc1ccccc1)c1ccccc1, NC([C]=O)c1ccccc1 + [NH]Cc1ccccc1, 100.0
- trifluoromethyl: NC(C(=O)NCc1ccccc1)C(F)(F)F, NC([C]=O)C(F)(F)F + [NH]Cc1ccccc1, 100.1
- hydroxymethyl: NC(CO)C(=O)NCc1ccccc1, NC([C]=O)CO + [NH]Cc1ccccc1, 100.4
- chloro: NC(Cl)C(=O)NCc1ccccc1, NC(Cl)[C]=O + [NH]Cc1ccccc1, 100.7
- methylthio: CSC(N)C(=O)NCc1ccccc1, CSC(N)[C]=O + [NH]Cc1ccccc1, 100.7
- acetoxy: CC(=O)OC(N)C(=O)NCc1ccccc1, CC(=O)OC(N)[C]=O + [NH]Cc1ccccc1, 101.0
- cyano: N#CC(N)C(=O)NCc1ccccc1, N#CC(N)[C]=O + [NH]Cc1ccccc1, 101.2
- difluoromethyl: NC(C(=O)NCc1ccccc1)C(F)F, NC([C]=O)C(F)F + [NH]Cc1ccccc1, 102.4
- acetyl: CC(=O)C(N)C(=O)NCc1ccccc1, CC(=O)C(N)[C]=O + [NH]Cc1ccccc1, 102.8
- nitro: NC(C(=O)NCc1ccccc1)[N+](=O)[O-], NC([C]=O)[N+](=O)[O-] + [NH]Cc1ccccc1, 102.9
- methylsulfonyl: CS(=O)(=O)C(N)C(=O)NCc1ccccc1, CS(=O)(=O)C(N)[C]=O + [NH]Cc1ccccc1, 103.9
- hydroxy: NC(O)C(=O)NCc1ccccc1, NC(O)[C]=O + [NH]Cc1ccccc1, 104.1
- acetamido: CC(=O)NC(N)C(=O)NCc1ccccc1, CC(=O)NC(N)[C]=O + [NH]Cc1ccccc1, 104.8
- carboxy: NC(C(=O)O)C(=O)NCc1ccccc1, NC([C]=O)C(=O)O + [NH]Cc1ccccc1, 104.9
- carbamoyl: NC(=O)C(N)C(=O)NCc1ccccc1, NC(=O)C(N)[C]=O + [NH]Cc1ccccc1, 105.4